A relaxed molecule: computed positions (Å); atoms in no particular order

26
C9H15NO
H -2.472 0.156 -0.227
H -1.632 3.329 -1.570
H 0.684 -1.856 0.167
C 0.605 -1.025 0.876
C 1.147 -1.473 2.196
H 1.122 -0.736 2.995
C -1.145 1.434 -2.247
H -1.999 3.003 -3.230
C 1.415 0.153 0.325
O -1.143 0.668 -3.192
H 1.447 1.495 -1.367
H -1.450 -1.481 1.348
H 1.393 0.967 1.058
H 1.687 -3.439 1.670
C 1.647 -2.682 2.443
H 2.028 -2.948 3.419
H -1.396 -0.940 -1.080
N -1.629 2.701 -2.348
C 0.862 0.646 -1.006
C -0.611 1.036 -0.886
H -0.965 0.159 1.745
C -1.426 -0.137 -0.340
H 2.459 -0.143 0.213
H -0.698 1.881 -0.194
C -0.869 -0.629 0.990
H 0.941 -0.140 -1.760

Bonds of each atom but hydrogen, with their lengths:
C4: H3 1.095, C5 1.496, C9 1.532, C25 1.531
C5: C4 1.496, H6 1.087, C15 1.331
C7: O10 1.216, N18 1.360, C20 1.515
C9: C4 1.532, H13 1.096, C19 1.523, H23 1.091
O10: C7 1.216
C15: C5 1.331, H14 1.083, H16 1.081
N18: H2 1.000, C7 1.360, H8 1.003
C19: C9 1.523, H11 1.092, C20 1.528, H26 1.092
C20: C7 1.515, C19 1.528, C22 1.529, H24 1.096
C22: H1 1.092, H17 1.092, C20 1.529, C25 1.524
C25: C4 1.531, H12 1.092, H21 1.096, C22 1.524

Double bonds: C5=C15, C7=O10

C20 [C@H]: H24, C7, C19 anticlockwise seen from C22

SMILES: C=C[C@H]1CC[C@H](C(N)=O)CC1

Atoms in the order of the SMILES: C15, C5, C4, C25, C22, C20, C7, N18, O10, C19, C9